Calculated conformers (gas phase, atoms numbered as in the SMILES, hydrogens last, from a machine-learned potential, ±0.1 kcal/mol):

**C#CCC(=C=O)N(C)C**

conformer: shape | relative energy (kcal/mol)
1: C2-C3-C4-C5 -1°; C3-C4-N7-C8 -144° | 0.00
2: C2-C3-C4-C5 -113°; C3-C4-N7-C8 -98° | 0.51
3: C2-C3-C4-C5 -115°; C3-C4-N7-C8 93° | 0.87

**C#CCCC=C=O**

1: C2-C3-C4-C5 -60°; C3-C4-C5-C6 -119° | 0.00
2: C2-C3-C4-C5 178°; C3-C4-C5-C6 113° | 0.29
3: C2-C3-C4-C5 65°; C3-C4-C5-C6 -101° | 0.36
4: C2-C3-C4-C5 180°; C3-C4-C5-C6 -1° | 0.83